Geometry and vibrations of OCO/C=C\c1ccccc1, C9H10O2 (computed, gas phase, Å, at the energy minimum)

21
C9H10O2
O 3.18 -1.77 1.93
C 1.83 -2.09 2.07
O 1.00 -1.29 1.27
C 1.13 -1.52 -0.07
C 0.47 -0.83 -1.01
C -0.46 0.28 -0.87
C -0.87 0.81 0.36
C -1.76 1.88 0.40
C -2.26 2.44 -0.77
C -1.86 1.92 -2.00
C -0.97 0.86 -2.04
H 3.31 -0.86 2.23
H 1.47 -1.93 3.09
H 1.74 -3.14 1.79
H 1.81 -2.32 -0.34
H 0.68 -1.16 -2.03
H -0.50 0.39 1.27
H -2.07 2.27 1.36
H -2.95 3.27 -0.72
H -2.24 2.35 -2.91
H -0.67 0.46 -3.00

Frequencies (harmonic, cm-1): 25, 46, 109, 131, 185, 275, 308, 378, 406, 412, 500, 565, 596, 626, 705, 742, 755, 792, 809, 858, 930, 936, 990, 1003, 1005, 1018, 1053, 1057, 1097, 1110, 1148, 1173, 1206, 1225, 1266, 1316, 1337, 1365, 1400, 1432, 1464, 1484, 1532, 1536, 1622, 1650, 1711, 3064, 3125, 3170, 3173, 3182, 3191, 3192, 3205, 3238, 3829
Zero-point energy: 4.690 eV
Entropy at 298.15 K (vibrations below 60 cm^-1 counted as 60): 415.7 J/(mol K)
Rotational constants (GHz): 3.163, 0.509, 0.455